**Conformers, calculated (gas phase, atoms numbered as in the SMILES, hydrogens last, ±0.4 kJ/mol)**

C=CC/C=C\S[C@H](C#N)C=C

conformer	shape	relative energy (kJ/mol)
1	C1-C2-C3-C4 15°; C2-C3-C4-C5 -117°; C4-C5-S6-C7 127°; C5-S6-C7-C8 60°; S6-C7-C10-C11 117°	0.0
2	C1-C2-C3-C4 118°; C2-C3-C4-C5 113°; C4-C5-S6-C7 177°; C5-S6-C7-C8 63°; S6-C7-C10-C11 121°	2.7
3	C1-C2-C3-C4 -12°; C2-C3-C4-C5 127°; C4-C5-S6-C7 -142°; C5-S6-C7-C8 -62°; S6-C7-C10-C11 115°	4.8
4	C1-C2-C3-C4 116°; C2-C3-C4-C5 -120°; C4-C5-S6-C7 116°; C5-S6-C7-C8 55°; S6-C7-C10-C11 -116°	6.5
5	C1-C2-C3-C4 10°; C2-C3-C4-C5 -115°; C4-C5-S6-C7 178°; C5-S6-C7-C8 -68°; S6-C7-C10-C11 114°	7.5

C=CC/C=C\S[C@H](C=C)C(C)(C)C

conformer	shape	relative energy (kJ/mol)
1	C1-C2-C3-C4 -118°; C2-C3-C4-C5 -98°; C4-C5-S6-C7 -150°; C5-S6-C7-C8 -68°; S6-C7-C8-C9 113°	0.0
2	C1-C2-C3-C4 -13°; C2-C3-C4-C5 126°; C4-C5-S6-C7 -148°; C5-S6-C7-C8 -69°; S6-C7-C8-C9 113°	1.2
3	C1-C2-C3-C4 118°; C2-C3-C4-C5 108°; C4-C5-S6-C7 180°; C5-S6-C7-C8 -66°; S6-C7-C8-C9 116°	1.5
4	C1-C2-C3-C4 -10°; C2-C3-C4-C5 110°; C4-C5-S6-C7 -178°; C5-S6-C7-C8 -67°; S6-C7-C8-C9 115°	2.3
5	C1-C2-C3-C4 122°; C2-C3-C4-C5 -133°; C4-C5-S6-C7 155°; C5-S6-C7-C8 -66°; S6-C7-C8-C9 114°	3.4

C=CC/C=C\S[C@H](C=C)C(N)=O

conformer	shape	relative energy (kJ/mol)
1	C1-C2-C3-C4 -121°; C2-C3-C4-C5 89°; C4-C5-S6-C7 -146°; C5-S6-C7-C8 -171°; S6-C7-C8-C9 -120°	0.0
2	C1-C2-C3-C4 -7°; C2-C3-C4-C5 102°; C4-C5-S6-C7 171°; C5-S6-C7-C8 69°; S6-C7-C8-C9 11°	2.1
3	C1-C2-C3-C4 7°; C2-C3-C4-C5 -91°; C4-C5-S6-C7 -156°; C5-S6-C7-C8 68°; S6-C7-C8-C9 110°	2.9
4	C1-C2-C3-C4 -117°; C2-C3-C4-C5 -98°; C4-C5-S6-C7 -158°; C5-S6-C7-C8 69°; S6-C7-C8-C9 110°	3.4
5	C1-C2-C3-C4 -10°; C2-C3-C4-C5 110°; C4-C5-S6-C7 180°; C5-S6-C7-C8 72°; S6-C7-C8-C9 109°	5.1

C=CC/C=C/S[C@H](C=C)CC(C)=O

conformer	shape	relative energy (kJ/mol)
1	C1-C2-C3-C4 -118°; C2-C3-C4-C5 15°; C4-C5-S6-C7 142°; C5-S6-C7-C8 65°; S6-C7-C8-C9 -118°	0.0
2	C1-C2-C3-C4 10°; C2-C3-C4-C5 -114°; C4-C5-S6-C7 139°; C5-S6-C7-C8 64°; S6-C7-C8-C9 -118°	0.1
3	C1-C2-C3-C4 11°; C2-C3-C4-C5 -119°; C4-C5-S6-C7 -145°; C5-S6-C7-C8 -63°; S6-C7-C8-C9 120°	1.9
4	C1-C2-C3-C4 -11°; C2-C3-C4-C5 118°; C4-C5-S6-C7 141°; C5-S6-C7-C8 64°; S6-C7-C8-C9 -115°	3.6
5	C1-C2-C3-C4 121°; C2-C3-C4-C5 -119°; C4-C5-S6-C7 134°; C5-S6-C7-C8 -73°; S6-C7-C8-C9 114°	6.1

C=CC/C=C/S[C@H](C=C)COC

conformer	shape	relative energy (kJ/mol)
1	C1-C2-C3-C4 -117°; C2-C3-C4-C5 -121°; C4-C5-S6-C7 -144°; C5-S6-C7-C8 -70°; S6-C7-C8-C9 113°	0.0
2	C1-C2-C3-C4 -10°; C2-C3-C4-C5 116°; C4-C5-S6-C7 135°; C5-S6-C7-C8 65°; S6-C7-C8-C9 -114°	1.1
3	C1-C2-C3-C4 11°; C2-C3-C4-C5 -118°; C4-C5-S6-C7 -141°; C5-S6-C7-C8 -173°; S6-C7-C8-C9 113°	1.9
4	C1-C2-C3-C4 -121°; C2-C3-C4-C5 116°; C4-C5-S6-C7 -141°; C5-S6-C7-C8 -70°; S6-C7-C8-C9 113°	2.2
5	C1-C2-C3-C4 -116°; C2-C3-C4-C5 5°; C4-C5-S6-C7 -150°; C5-S6-C7-C8 51°; S6-C7-C8-C9 -121°	4.2

C=CC/C=C\S[C@H](C=C)COC

conformer	shape	relative energy (kJ/mol)
1	C1-C2-C3-C4 -119°; C2-C3-C4-C5 -96°; C4-C5-S6-C7 -154°; C5-S6-C7-C8 -71°; S6-C7-C8-C9 114°	0.0
2	C1-C2-C3-C4 -12°; C2-C3-C4-C5 126°; C4-C5-S6-C7 -151°; C5-S6-C7-C8 -71°; S6-C7-C8-C9 114°	1.1
3	C1-C2-C3-C4 118°; C2-C3-C4-C5 101°; C4-C5-S6-C7 168°; C5-S6-C7-C8 -58°; S6-C7-C8-C9 120°	2.5
4	C1-C2-C3-C4 7°; C2-C3-C4-C5 -92°; C4-C5-S6-C7 -150°; C5-S6-C7-C8 -160°; S6-C7-C8-C9 -121°	2.9
5	C1-C2-C3-C4 11°; C2-C3-C4-C5 -113°; C4-C5-S6-C7 156°; C5-S6-C7-C8 -69°; S6-C7-C8-C9 -4°	3.9